**Calculated bond dissociation enthalpies (isolated molecules, 298.15 K, from a machine-learned potential, ±2 kJ/mol)**

CC(C)(C)C(O)C(=O)CO

bond: radicals formed; bond dissociation enthalpy (kJ/mol)
- O-H: CC(C)(C)C(O)C(=O)C[O] + hydrogen atom ([H]); 447
- O-H: CC(C)(C)C([O])C(=O)CO + hydrogen atom ([H]); 443
- C-H: [CH2]C(C)(C)C(O)C(=O)CO + hydrogen atom ([H]); 420
- C-O: [CH2]C(=O)C(O)C(C)(C)C + hydroxyl radical ([OH]); 368
- C-O: CC(C)(C)[CH]C(=O)CO + hydroxyl radical ([OH]); 364
- C-C: methyl radical ([CH3]) + C[C](C)C(O)C(=O)CO; 357
- C-H: CC(C)(C)[C](O)C(=O)CO + hydrogen atom ([H]); 348
- C-C: CC(C)(C)[CH]O + O=[C]CO; 344
- C-C: CC(C)(C)C(O)[C]=O + [CH2]O; 341
- C-H: CC(C)(C)C(O)C(=O)[CH]O + hydrogen atom ([H]); 332
- C-C: tert-butyl radical (C[C](C)C) + O=C([CH]O)CO; 283

CC(C)C(O)C(=O)CO

- O-H: CC(C)C(O)C(=O)C[O] + hydrogen atom ([H]); 452
- O-H: CC(C)C([O])C(=O)CO + hydrogen atom ([H]); 449
- C-H: [CH2]C(C)C(O)C(=O)CO + hydrogen atom ([H]); 427
- C-H: C[C](C)C(O)C(=O)CO + hydrogen atom ([H]); 407
- C-C: methyl radical ([CH3]) + C[CH]C(O)C(=O)CO; 374
- C-O: [CH2]C(=O)C(O)C(C)C + hydroxyl radical ([OH]); 372
- C-O: CC(C)[CH]C(=O)CO + hydroxyl radical ([OH]); 369
- C-C: CC(C)[CH]O + O=[C]CO; 352
- C-C: CC(C)C(O)[C]=O + [CH2]O; 351
- C-H: CC(C)C(O)C(=O)[CH]O + hydrogen atom ([H]); 337
- C-H: CC(C)[C](O)C(=O)CO + hydrogen atom ([H]); 329
- C-C: isopropyl radical (C[CH]C) + O=C([CH]O)CO; 297

CC(O)C(=O)CO

- O-H: CC(O)C(=O)C[O] + hydrogen atom ([H]); 450
- O-H: CC([O])C(=O)CO + hydrogen atom ([H]); 447
- C-H: [CH2]C(O)C(=O)CO + hydrogen atom ([H]); 429
- C-O: [CH2]C(=O)C(C)O + hydroxyl radical ([OH]); 371
- C-O: C[CH]C(=O)CO + hydroxyl radical ([OH]); 363
- C-C: CC(O)[C]=O + [CH2]O; 349
- C-C: C[CH]O + O=[C]CO; 348
- C-H: CC(O)C(=O)[CH]O + hydrogen atom ([H]); 337
- C-H: C[C](O)C(=O)CO + hydrogen atom ([H]); 324
- C-C: methyl radical ([CH3]) + O=C([CH]O)CO; 303